Interaction energies (calculated, gas phase, molecules kept rigid in the shapes that they have in contact, zero with the same shapes far apart, from a machine-learned potential, ±0.1 kcal/mol)

methylamine, CN and c1cnc[nH]1, N···H:

distance (Å): energy (kcal/mol)
1.56: -3.8
1.76: -7.9
1.96: -8.8
2.16: -8.3
2.36: -7.3
2.66: -5.7
2.96: -4.3
3.46: -2.7
3.96: -1.8
4.96: -0.9
5.96: -0.5
7.96: -0.2

C=C(C)C=S and pyridine, c1ccncc1, C···C:

2.93: -2.1
3.13: -3.8
3.33: -4.2
3.53: -4.0
3.73: -3.5
4.03: -2.7
4.33: -2.0
4.83: -1.2
5.33: -0.8
6.33: -0.4
7.33: -0.2
9.33: -0.1

O=C(O)CNBr and acetonitrile, CC#N, H···N:

1.53: -3.5
1.73: -8.2
1.93: -9.3
2.13: -8.8
2.33: -7.7
2.63: -6.0
2.93: -4.5
3.43: -2.9
3.93: -1.9
4.93: -1.0
5.93: -0.5
7.93: -0.2

trimethylamine, CN(C)C and ethane, CC, C···C:

3.31: -0.7
3.51: -1.6
3.71: -1.8
3.91: -1.7
4.11: -1.5
4.41: -1.1
4.71: -0.8
5.21: -0.5
5.71: -0.3
6.71: -0.1
7.71: -0.1
9.71: 0.0

CC(=O)OCS and furan, c1ccoc1, S···C:

3.54: -2.6
3.74: -3.6
3.94: -3.8
4.14: -3.7
4.34: -3.4
4.64: -2.8
4.94: -2.3
5.44: -1.6
5.94: -1.1
6.94: -0.5
7.94: -0.2
9.94: -0.1

ethanolamine, NCCO and ethanol, CCO, N···H:

1.48: -4.9
1.68: -10.5
1.88: -11.8
2.08: -11.0
2.28: -9.5
2.58: -6.9
2.88: -4.7
3.38: -2.3
3.88: -1.1
4.88: -0.2
5.88: -0.1
7.88: 0.0